## Bonds broken and formed (calculated, isolated molecules, 298.15 K, bond dissociation enthalpies in kcal/mol, ±0.5 kcal/mol)

CC(=CS(C)=O)CCl + [H][H] (hydrogen) -> CS(=O)C=CCCl + C (methane); broken C-C in CC(=CS(C)=O)CCl 98.4, H-H in [H][H] (hydrogen) 104.1; formed C-H in CS(=O)C=CCCl 108.8, C-H in C (methane) 104.7; ΔH 202.5 - 213.5 = -11.0 kcal/mol